Distorted molecules: calculated positions (bohr) and forces (hartree/bohr, ±0.00018); atoms in the order of the SMILES, hydrogens last

C=C[C@H](C[C@@H](C=C)[S@](C)=O)C1CC1:

Energy above the relaxed shape: 0.0654 hartree

31
positions, forces
C -0.452 1.262 7.180 0.0003 0.0043 -0.0134
C -0.021 -0.466 5.352 -0.0023 -0.0048 0.0194
C 0.386 0.125 2.587 -0.0633 0.0502 0.0401
C -1.812 -1.007 1.036 -0.0209 -0.0164 0.0629
C -1.790 -0.722 -1.679 0.0651 0.0247 -0.0457
C -3.392 -2.405 -3.091 -0.0139 -0.0467 -0.0132
C -2.561 -4.053 -4.839 -0.0564 -0.0223 -0.0083
S -2.727 2.434 -2.516 -0.0077 0.0414 0.0175
C -1.726 2.580 -5.703 0.0691 -0.0291 0.0316
O -1.104 4.327 -1.114 -0.0102 -0.0166 -0.0117
C 2.855 -0.477 1.835 0.0562 -0.1146 -0.0218
C 4.168 0.928 -0.054 0.0600 0.0045 -0.0721
C 5.278 0.907 2.615 -0.0948 0.0313 -0.0339
H -0.642 3.313 6.787 0.0024 -0.0171 -0.0002
H -0.638 0.706 9.142 -0.0001 -0.0008 -0.0023
H 0.140 -2.471 5.966 -0.0009 0.0135 -0.0075
H 0.253 2.206 2.493 -0.0055 -0.0046 -0.0025
H -3.642 -0.247 1.833 0.0173 -0.0063 -0.0052
H -1.861 -3.069 1.489 0.0005 0.0108 -0.0042
H 0.247 -0.875 -2.329 -0.0203 -0.0012 0.0020
H -5.313 -2.608 -2.394 -0.0018 0.0038 -0.0051
H -3.846 -5.514 -5.807 0.0145 0.0281 0.0212
H -0.729 -4.223 -5.528 0.0345 0.0071 -0.0049
H 0.398 2.218 -5.711 -0.0241 0.0055 0.0017
H -2.008 4.325 -6.487 -0.0136 0.0456 -0.0129
H -2.532 1.159 -6.758 -0.0236 -0.0313 -0.0240
H 3.038 -2.670 1.529 0.0033 0.0381 0.0113
H 5.448 -0.014 -1.649 -0.0318 0.0123 0.0398
H 3.245 2.539 -0.915 0.0022 0.0076 0.0114
H 4.648 2.536 3.612 0.0146 0.0111 0.0150
H 6.872 -0.070 2.936 0.0511 -0.0283 0.0151

Bond to hydrogen, length, relaxed length, force on H away from its neighbour:
C1–H14 2.097 2.045 -0.0169
C1–H15 2.048 2.042 -0.0020
C2–H16 2.103 2.053 -0.0151
C3–H17 2.087 2.061 -0.0041
C4–H18 2.136 2.067 -0.0190
C4–H19 2.112 2.069 -0.0115
C5–H20 2.144 2.062 -0.0198
C6–H21 2.054 2.050 -0.0004
C7–H22 2.173 2.042 -0.0369
C7–H23 1.965 2.045 0.0333
C9–H24 2.155 2.058 -0.0247
C9–H25 1.934 2.053 0.0484
C9–H26 1.945 2.055 0.0457
C11–H27 2.222 2.050 -0.0389
C12–H28 2.252 2.042 -0.0514
C12–H29 2.047 2.042 0.0002
C13–H30 2.011 2.043 0.0119
C13–H31 1.897 2.039 0.0601

N=C/C=C\N:

Energy above the relaxed shape: 0.0241 hartree

11
positions, forces
N 2.676 1.581 0.406 0.0404 0.0203 0.0118
C 1.795 -0.035 1.962 -0.1028 -0.0114 -0.0969
C -0.635 -1.362 1.319 -0.0013 0.0166 -0.0202
C -2.003 -0.821 -0.939 0.0220 -0.0399 0.0640
N -1.247 0.754 -2.725 0.0300 -0.0002 0.0357
H 4.329 2.256 1.250 -0.0140 0.0003 -0.0163
H 2.514 -0.479 3.601 0.0463 -0.0216 0.0891
H -1.404 -2.760 2.664 0.0047 0.0112 -0.0120
H -3.697 -1.962 -1.257 0.0037 0.0093 -0.0021
H -2.312 0.972 -4.147 -0.0290 0.0128 -0.0490
H 0.371 1.715 -2.364 0.0000 0.0026 -0.0041

Bond to hydrogen, length, relaxed length, force on H away from its neighbour:
N1–H6 1.975 1.916 -0.0186
C2–H7 1.844 2.062 0.1024
C3–H8 2.087 2.035 -0.0170
C4–H9 2.067 2.045 -0.0078
N5–H10 1.790 1.888 0.0577
N5–H11 1.916 1.915 0.0005

C=C[C@H](CC)C[C@@H](C=C)C(N)=O:

Energy above the relaxed shape: 0.0195 hartree

29
positions, forces
C -2.435 4.242 0.359 0.0014 -0.0550 0.0339
C -0.179 3.110 0.704 -0.0054 0.0099 -0.0051
C 0.311 0.528 1.782 -0.0324 0.0208 0.0262
C 1.815 0.733 4.263 -0.0148 -0.0012 0.0010
C 0.379 2.131 6.334 0.0209 -0.0279 0.0390
C 1.619 -1.078 -0.035 0.0033 -0.0377 -0.0297
C 0.227 -1.542 -2.566 0.0109 0.0048 0.0027
C 1.803 -3.129 -4.333 -0.0220 -0.0333 0.0503
C 2.741 -2.419 -6.472 -0.0067 0.0611 -0.0246
C -2.239 -2.898 -2.002 -0.0286 0.0127 -0.0073
N -4.405 -1.580 -2.718 0.0540 -0.0112 0.0007
O -2.406 -4.965 -1.008 0.0082 0.0053 -0.0027
H -2.564 6.074 -0.259 -0.0029 0.0405 -0.0176
H -4.192 3.334 1.077 0.0149 0.0060 -0.0099
H 1.519 4.137 0.146 -0.0013 0.0001 -0.0009
H -1.576 -0.262 2.217 0.0069 -0.0011 0.0012
H 3.610 1.625 3.875 0.0065 0.0054 -0.0009
H 2.239 -1.157 4.945 0.0006 -0.0038 -0.0016
H -0.036 4.024 5.879 -0.0048 0.0229 -0.0071
H -1.392 1.160 6.847 0.0061 0.0031 -0.0056
H 1.572 2.123 8.154 -0.0172 0.0023 -0.0268
H 1.994 -2.958 0.695 -0.0010 -0.0033 0.0088
H 3.426 -0.327 -0.464 0.0206 0.0115 -0.0067
H -0.079 0.314 -3.415 -0.0060 -0.0025 -0.0031
H 2.032 -5.100 -3.689 0.0003 0.0104 -0.0030
H 2.414 -0.430 -7.102 0.0050 -0.0188 0.0026
H 3.754 -3.595 -7.664 0.0183 -0.0205 -0.0190
H -4.290 0.201 -3.270 -0.0011 0.0117 -0.0029
H -5.995 -2.340 -2.233 -0.0338 -0.0120 0.0084

Bond to hydrogen, length, relaxed length, force on H away from its neighbour:
C1–H13 1.938 2.044 0.0441
C1–H14 2.104 2.047 -0.0184
C2–H15 2.061 2.055 -0.0008
C3–H16 2.091 2.071 -0.0056
C4–H17 2.042 2.067 0.0082
C4–H18 2.054 2.063 0.0031
C5–H19 1.991 2.061 0.0244
C5–H20 2.084 2.061 -0.0080
C5–H21 2.176 2.057 -0.0319
C6–H22 2.051 2.063 0.0060
C6–H23 2.003 2.066 0.0243
C7–H24 2.064 2.062 -0.0001
C8–H25 2.086 2.049 -0.0107
C9–H26 2.112 2.045 -0.0193
C9–H27 1.957 2.043 0.0334
N11–H28 1.868 1.894 0.0119
N11–H29 1.828 1.897 0.0366

FC(F)(F)OC1=C[C@H]1c1ccncc1:

Energy above the relaxed shape: 0.0057 hartree

20
positions, forces
F -6.697 1.208 -0.804 0.0000 -0.0001 0.0001
C -5.798 1.659 -3.097 0.0000 0.0007 0.0000
F -7.162 0.425 -4.766 -0.0001 -0.0003 -0.0003
F -5.998 4.120 -3.533 0.0000 -0.0002 0.0001
O -3.362 0.841 -3.350 0.0003 -0.0001 0.0002
C -1.688 1.946 -1.772 -0.0003 0.0004 0.0003
C -1.132 3.538 -0.014 -0.0005 -0.0004 -0.0005
C 0.993 1.848 -1.067 0.0009 0.0001 0.0000
C 2.017 -0.291 0.472 0.0001 -0.0019 -0.0002
C 3.173 0.134 2.795 -0.0056 -0.0672 -0.0264
C 4.106 -1.909 4.153 -0.0006 -0.0010 -0.0014
N 3.965 -4.302 3.363 0.0002 -0.0005 0.0002
C 2.856 -4.695 1.131 0.0002 0.0007 0.0002
C 1.868 -2.777 -0.369 -0.0001 0.0004 0.0000
H -1.603 4.992 1.313 0.0000 0.0001 0.0001
H 2.375 2.713 -2.324 -0.0003 0.0000 0.0001
H 3.324 1.877 3.488 0.0060 0.0699 0.0278
H 5.008 -1.615 5.967 -0.0001 0.0000 -0.0002
H 2.752 -6.640 0.511 -0.0001 -0.0004 0.0000
H 0.989 -3.221 -2.160 -0.0001 -0.0002 -0.0001

Bond to hydrogen, length, relaxed length, force on H away from its neighbour:
C7–H15 2.024 2.024 0.0001
C8–H16 2.059 2.059 -0.0003
C10–H17 1.882 2.045 0.0755
C11–H18 2.047 2.047 -0.0002
C13–H19 2.044 2.044 0.0004
C14–H20 2.044 2.044 0.0002